Bond strengths (computed, gas phase, 298.15 K, ±0.02 eV)

O=CCCc1cccc(CO)c1

bond: radicals formed; bond dissociation enthalpy (eV)
C-C: [CH]=O + [CH2]Cc1cccc(CO)c1; 3.649
C-C: [CH2]C=O + [CH2]c1cccc(CO)c1; 3.076
C-C: [CH2]CC=O + OCc1c[c]ccc1; 4.447
C-C: O=CCCc1c[c]ccc1 + [CH2]O; 4.296
C-O: [CH2]c1cccc(CCC=O)c1 + [OH]; 3.526
C-H: O=[C]CCc1cccc(CO)c1 + [H]; 3.878
C-H: O=C[CH]Cc1cccc(CO)c1 + [H]; 3.923
C-H: O=CC[CH]c1cccc(CO)c1 + [H]; 3.834
C-H: O=CCCc1[c]ccc(CO)c1 + [H]; 4.871
C-H: O=CCCc1c[c]cc(CO)c1 + [H]; 4.877
C-H: O=CCCc1cc[c]c(CO)c1 + [H]; 4.896
C-H: O=CCCc1cccc([CH]O)c1 + [H]; 3.608
O-H: [O]Cc1cccc(CCC=O)c1 + [H]; 4.547
C-H: O=CCCc1[c]c(CO)ccc1 + [H]; 4.895

O=CCCc1cccc(Cl)c1

C-C: [CH]=O + [CH2]Cc1cccc(Cl)c1; 3.649
C-C: [CH2]C=O + [CH2]c1cccc(Cl)c1; 3.077
C-C: [CH2]CC=O + Clc1c[c]ccc1; 4.463
C-Cl: O=CCCc1c[c]ccc1 + [Cl]; 4.207
C-H: O=[C]CCc1cccc(Cl)c1 + [H]; 3.873
C-H: O=C[CH]Cc1cccc(Cl)c1 + [H]; 3.931
C-H: O=CC[CH]c1cccc(Cl)c1 + [H]; 3.823
C-H: O=CCCc1[c]ccc(Cl)c1 + [H]; 4.907
C-H: O=CCCc1c[c]cc(Cl)c1 + [H]; 4.890
C-H: O=CCCc1cc[c]c(Cl)c1 + [H]; 4.972
C-H: O=CCCc1[c]c(Cl)ccc1 + [H]; 4.943

O=CCCc1cccc(F)c1

C-C: [CH]=O + [CH2]Cc1cccc(F)c1; 3.645
C-C: [CH2]C=O + [CH2]c1cccc(F)c1; 3.069
C-C: [CH2]CC=O + Fc1c[c]ccc1; 4.459
C-F: O=CCCc1c[c]ccc1 + [F]; 5.486
C-H: O=[C]CCc1cccc(F)c1 + [H]; 3.867
C-H: O=C[CH]Cc1cccc(F)c1 + [H]; 3.928
C-H: O=CC[CH]c1cccc(F)c1 + [H]; 3.815
C-H: O=CCCc1[c]ccc(F)c1 + [H]; 4.912
C-H: O=CCCc1c[c]cc(F)c1 + [H]; 4.894
C-H: O=CCCc1cc[c]c(F)c1 + [H]; 5.001
C-H: O=CCCc1[c]c(F)ccc1 + [H]; 4.977

O=CCCc1cccc(O)c1

C-C: [CH]=O + [CH2]Cc1cccc(O)c1; 3.661
C-C: [CH2]C=O + [CH2]c1cccc(O)c1; 3.087
C-C: [CH2]CC=O + Oc1c[c]ccc1; 4.468
C-O: O=CCCc1c[c]ccc1 + [OH]; 4.849
C-H: O=[C]CCc1cccc(O)c1 + [H]; 3.878
C-H: O=C[CH]Cc1cccc(O)c1 + [H]; 3.921
C-H: O=CC[CH]c1cccc(O)c1 + [H]; 3.824
C-H: O=CCCc1[c]ccc(O)c1 + [H]; 4.916
C-H: O=CCCc1c[c]cc(O)c1 + [H]; 4.881
C-H: O=CCCc1cc[c]c(O)c1 + [H]; 4.941
O-H: [O]c1cccc(CCC=O)c1 + [H]; 3.798
C-H: O=CCCc1[c]c(O)ccc1 + [H]; 4.930

O=CCCc1cccc(S)c1

C-C: [CH]=O + [CH2]Cc1cccc(S)c1; 3.657
C-C: [CH2]C=O + [CH2]c1cccc(S)c1; 3.083
C-C: [CH2]CC=O + Sc1c[c]ccc1; 4.461
C-S: O=CCCc1c[c]ccc1 + [SH]; 3.813
C-H: O=[C]CCc1cccc(S)c1 + [H]; 3.874
C-H: O=C[CH]Cc1cccc(S)c1 + [H]; 3.924
C-H: O=CC[CH]c1cccc(S)c1 + [H]; 3.858
C-H: O=CCCc1[c]ccc(S)c1 + [H]; 4.899
C-H: O=CCCc1c[c]cc(S)c1 + [H]; 4.881
C-H: O=CCCc1cc[c]c(S)c1 + [H]; 4.915
S-H: O=CCCc1cccc([S])c1 + [H]; 3.482
C-H: O=CCCc1[c]c(S)ccc1 + [H]; 4.888

O=Cc1cccc(CCC(F)(F)F)c1

C-C: [CH]=O + FC(F)(F)CCc1c[c]ccc1; 4.289
C-C: O=Cc1c[c]ccc1 + [CH2]CC(F)(F)F; 4.489
C-C: [CH2]c1cccc(C=O)c1 + [CH2]C(F)(F)F; 3.505
C-C: [CH2]Cc1cccc(C=O)c1 + F[C](F)F; 4.409
C-F: O=Cc1cccc(CC[C](F)F)c1 + [F]; 5.532
C-H: O=[C]c1cccc(CCC(F)(F)F)c1 + [H]; 3.951
C-H: O=Cc1[c]ccc(CCC(F)(F)F)c1 + [H]; 4.933
C-H: O=Cc1c[c]cc(CCC(F)(F)F)c1 + [H]; 4.906
C-H: O=Cc1cc[c]c(CCC(F)(F)F)c1 + [H]; 4.896
C-H: O=Cc1cccc([CH]CC(F)(F)F)c1 + [H]; 3.873
C-H: O=Cc1cccc(C[CH]C(F)(F)F)c1 + [H]; 4.458
C-H: O=Cc1[c]c(CCC(F)(F)F)ccc1 + [H]; 4.925